## Conformers of OB(O)[C@]12CCCC[C@H]1CCN2, computed (isolated molecules, atoms numbered as in the SMILES, hydrogens last, from a machine-learned potential, ±0.4 kJ/mol)

{"conformer": "1", "shape": "H13-O1-B2-O3 0°; O1-B2-O3-H14 -179°; O1-B2-C4-C5 40°; B2 on C4 axial; N12 on C4 equatorial; C10 on C9 axial; hydrogen bond O3-H···N12 2.08 Å", "delta_e_kj_per_mol": 0.0}
{"conformer": "2", "shape": "H13-O1-B2-O3 0°; O1-B2-O3-H14 -1°; O1-B2-C4-C5 12°; B2 on C4 axial; N12 on C4 equatorial; C10 on C9 axial", "delta_e_kj_per_mol": 28.0}
{"conformer": "3", "shape": "H13-O1-B2-O3 -1°; O1-B2-O3-H14 1°; O1-B2-C4-C5 -103°; B2 on C4 equatorial; N12 on C4 axial; C10 on C9 equatorial", "delta_e_kj_per_mol": 29.1}
{"conformer": "4", "shape": "H13-O1-B2-O3 3°; O1-B2-O3-H14 -3°; O1-B2-C4-C5 -49°; B2 on C4 axial; N12 on C4 equatorial; C10 on C9 axial", "delta_e_kj_per_mol": 29.7}